Computed bond strengths (isolated molecules, 298.15 K, some bonds left out, ±2 kJ/mol):

ON=CNC#CNc1nc[nH]n1

| bond | radicals formed | bond dissociation enthalpy (kJ/mol) |
| --- | --- | --- |
| C-H | ON=CNC#CNc1n[c][nH]n1 + hydrogen atom, [H] | 496 |
| C-H | ON=[C]NC#CNc1nc[nH]n1 + hydrogen atom, [H] | 467 |
| C-N | [C]#CNC=NO + [NH]c1nc[nH]n1 | 402 |
| N-H | ON=CNC#CNC1=N[N]C=N1 + hydrogen atom, [H] | 399 |
| C-N | [NH]C=NO + [C]#CNc1nc[nH]n1 | 381 |
| O-H | [O]N=CNC#CNc1nc[nH]n1 + hydrogen atom, [H] | 378 |
| C-N | [NH]C#CNC=NO + [c]1nc[nH]n1 | 371 |
| N-H | ON=C[N]C#CNc1nc[nH]n1 + hydrogen atom, [H] | 342 |
| N-H | ON=CNC#C[N]c1nc[nH]n1 + hydrogen atom, [H] | 330 |
| C-N | [CH]=NO + [NH]C#CNc1nc[nH]n1 | 327 |
| N-O | hydroxyl radical, [OH] + [N]=CNC#CNc1nc[nH]n1 | 279 |

CS(=O)(=O)c1cccc(C(=O)NCO)c1

| bond | radicals formed | bond dissociation enthalpy (kJ/mol) |
| --- | --- | --- |
| C-H | CS(=O)(=O)c1[c]ccc(C(=O)NCO)c1 + hydrogen atom, [H] | 480 |
| C-H | CS(=O)(=O)c1c[c]cc(C(=O)NCO)c1 + hydrogen atom, [H] | 475 |
| C-H | CS(=O)(=O)c1[c]c(C(=O)NCO)ccc1 + hydrogen atom, [H] | 473 |
| C-H | CS(=O)(=O)c1cc[c]c(C(=O)NCO)c1 + hydrogen atom, [H] | 471 |
| N-H | CS(=O)(=O)c1cccc(C(=O)[N]CO)c1 + hydrogen atom, [H] | 452 |
| O-H | CS(=O)(=O)c1cccc(C(=O)NC[O])c1 + hydrogen atom, [H] | 452 |
| C-H | [CH2]S(=O)(=O)c1cccc(C(=O)NCO)c1 + hydrogen atom, [H] | 437 |
| C-C | CS(=O)(=O)c1c[c]ccc1 + O=[C]NCO | 431 |
| C-N | CS(=O)(=O)c1cccc([C]=O)c1 + [NH]CO | 414 |
| C-N | CS(=O)(=O)c1cccc(C([NH])=O)c1 + [CH2]O | 408 |
| C-O | [CH2]NC(=O)c1cccc(S(C)(=O)=O)c1 + hydroxyl radical, [OH] | 387 |
| C-H | CS(=O)(=O)c1cccc(C(=O)N[CH]O)c1 + hydrogen atom, [H] | 384 |
| C-S | C[S](=O)=O + O=C(NCO)c1c[c]ccc1 | 347 |
| C-S | methyl radical, [CH3] + O=C(NCO)c1cccc([S](=O)=O)c1 | 302 |

C#CC1Nc2nc(C(Oc3ncncn3)B(O)O)nnc21

| bond | radicals formed | bond dissociation enthalpy (kJ/mol) |
| --- | --- | --- |
| C-H | [C]#CC1Nc2nc(C(Oc3ncncn3)B(O)O)nnc21 + hydrogen atom, [H] | 562 |
| C-C | [C]#C + OB(O)C(Oc1ncncn1)c1nnc2c(n1)N[CH]2 | 490 |
| O-H | C#CC1Nc2nc(C(Oc3ncncn3)B([O])O)nnc21 + hydrogen atom, [H] | 487 |
| C-H | C#CC1Nc2nc(C(Oc3n[c]ncn3)B(O)O)nnc21 + hydrogen atom, [H] | 453 |
| C-O | C#CC1Nc2nc(C([O])B(O)O)nnc21 + [c]1ncncn1 | 441 |
| N-H | C#CC1[N]c2nc(C(Oc3ncncn3)B(O)O)nnc21 + hydrogen atom, [H] | 415 |
| C-C | C#CC1Nc2n[c]nnc21 + OB(O)[CH]Oc1ncncn1 | 408 |
| C-B | C#CC1Nc2nc([CH]Oc3ncncn3)nnc21 + O[B]O | 407 |
| C-H | C#CC1Nc2nc([C](Oc3ncncn3)B(O)O)nnc21 + hydrogen atom, [H] | 357 |
| C-H | C#C[C]1Nc2nc(C(Oc3ncncn3)B(O)O)nnc21 + hydrogen atom, [H] | 354 |
| C-O | C#CC1Nc2nc([CH]B(O)O)nnc21 + [O]c1ncncn1 | 321 |

C=CN1CCN=N1

| bond | radicals formed | bond dissociation enthalpy (kJ/mol) |
| --- | --- | --- |
| C-H | [CH]=CN1CCN=N1 + hydrogen atom, [H] | 473 |
| C-H | C=[C]N1CCN=N1 + hydrogen atom, [H] | 461 |
| C-N | vinyl radical, [CH]=C + C1CN=N[N]1 | 393 |
| C-H | C=CN1[CH]CN=N1 + hydrogen atom, [H] | 377 |
| C-H | C=CN1C[CH]N=N1 + hydrogen atom, [H] | 338 |

CC(=O)CC(N)CCN

| bond | radicals formed | bond dissociation enthalpy (kJ/mol) |
| --- | --- | --- |
| N-H | CC(=O)CC([NH])CCN + hydrogen atom, [H] | 421 |
| N-H | CC(=O)CC(N)CC[NH] + hydrogen atom, [H] | 420 |
| C-H | CC(=O)CC(N)[CH]CN + hydrogen atom, [H] | 415 |
| C-H | [CH2]C(=O)CC(N)CCN + hydrogen atom, [H] | 404 |
| C-H | CC(=O)[CH]C(N)CCN + hydrogen atom, [H] | 386 |
| C-H | CC(=O)CC(N)C[CH]N + hydrogen atom, [H] | 381 |
| C-H | CC(=O)C[C](N)CCN + hydrogen atom, [H] | 378 |
| C-N | CC(=O)C[CH]CCN + amino radical, [NH2] | 359 |
| C-C | acetyl radical, C[C]=O + [CH2]C(N)CCN | 353 |
| C-N | [CH2]CC(N)CC(C)=O + amino radical, [NH2] | 353 |
| C-C | methyl radical, [CH3] + NCCC(N)C[C]=O | 352 |
| C-C | CC(=O)C[CH]N + [CH2]CN | 344 |
| C-C | [CH2]C(N)CC(C)=O + [CH2]N | 343 |
| C-C | [CH2]C(C)=O + N[CH]CCN | 327 |

CSc1ccc([N+](=O)[O-])cn1

| bond | radicals formed | bond dissociation enthalpy (kJ/mol) |
| --- | --- | --- |
| C-H | CSc1c[c]c([N+](=O)[O-])cn1 + hydrogen atom, [H] | 483 |
| C-H | CSc1[c]cc([N+](=O)[O-])cn1 + hydrogen atom, [H] | 478 |
| C-H | CSc1ccc([N+](=O)[O-])[c]n1 + hydrogen atom, [H] | 459 |
| C-H | [CH2]Sc1ccc([N+](=O)[O-])cn1 + hydrogen atom, [H] | 398 |
| C-S | C[S] + O=[N+]([O-])c1cc[c]nc1 | 361 |
| C-S | methyl radical, [CH3] + O=[N+]([O-])c1ccc([S])nc1 | 320 |
| C-N | CSc1cc[c]cn1 + O=[N+][O-] | 308 |

N#Cc1cnsn1

| bond | radicals formed | bond dissociation enthalpy (kJ/mol) |
| --- | --- | --- |
| C-C | [C]#N + [c]1cnsn1 | 542 |
| C-H | N#Cc1[c]nsn1 + hydrogen atom, [H] | 481 |

O=C(Nc1ncncc1C#CO)NC1CCc2ccccc21

| bond | radicals formed | bond dissociation enthalpy (kJ/mol) |
| --- | --- | --- |
| C-C | O=C(Nc1[c]cncn1)NC1CCc2ccccc21 + [C]#CO | 573 |
| C-O | [C]#Cc1cncnc1NC(=O)NC1CCc2ccccc21 + hydroxyl radical, [OH] | 500 |
| C-H | O=C(Nc1ncncc1C#CO)NC1CCc2ccc[c]c21 + hydrogen atom, [H] | 473 |
| C-N | [NH]C(=O)NC1CCc2ccccc21 + OC#Cc1[c]ncnc1 | 472 |
| C-H | O=C(Nc1ncncc1C#CO)NC1CCc2cc[c]cc21 + hydrogen atom, [H] | 472 |
| C-H | O=C(Nc1ncncc1C#CO)NC1CCc2c[c]ccc21 + hydrogen atom, [H] | 471 |
| C-H | O=C(Nc1ncncc1C#CO)NC1CCc2[c]cccc21 + hydrogen atom, [H] | 471 |
| N-H | O=C([N]C1CCc2ccccc21)Nc1ncncc1C#CO + hydrogen atom, [H] | 459 |
| C-H | O=C(Nc1n[c]ncc1C#CO)NC1CCc2ccccc21 + hydrogen atom, [H] | 457 |
| C-H | O=C(Nc1ncn[c]c1C#CO)NC1CCc2ccccc21 + hydrogen atom, [H] | 455 |
| N-H | O=C([N]c1ncncc1C#CO)NC1CCc2ccccc21 + hydrogen atom, [H] | 443 |
| C-N | O=[C]Nc1ncncc1C#CO + [NH]C1CCc2ccccc21 | 429 |
| C-H | O=C(Nc1ncncc1C#CO)NC1[CH]Cc2ccccc21 + hydrogen atom, [H] | 413 |
| C-N | O=[C]NC1CCc2ccccc21 + [NH]c1ncncc1C#CO | 387 |
| C-H | O=C(Nc1ncncc1C#CO)NC1C[CH]c2ccccc21 + hydrogen atom, [H] | 368 |
| C-N | [NH]C(=O)Nc1ncncc1C#CO + [CH]1CCc2ccccc21 | 366 |
| C-H | O=C(N[C]1CCc2ccccc21)Nc1ncncc1C#CO + hydrogen atom, [H] | 345 |
| O-H | [O]C#Cc1cncnc1NC(=O)NC1CCc2ccccc21 + hydrogen atom, [H] | 272 |